**Acidities, computed (isolated molecules, 298.15 K, from a machine-learned potential, ±0.5 kcal/mol)**

CC(=O)c1cncc(C=O)c1

ion formed,atom,deprotonation enthalpy (kcal/mol)
[CH2-]C(=O)c1cncc(C=O)c1,C,350.7

CC(CBr)CCN

ion formed,atom,deprotonation enthalpy (kcal/mol)
CC(CBr)CC[NH-],N,390.1

COC(CCCl)(OC)B(O)O

ion formed,atom,deprotonation enthalpy (kcal/mol)
COC(CCCl)(OC)B([O-])O,O,349.1

OC(O)CCl

ion formed,atom,deprotonation enthalpy (kcal/mol)
[O-]C(O)CCl,O,355.2

OCC(O)CC1CCC1

ion formed,atom,deprotonation enthalpy (kcal/mol)
[O-]C(CO)CC1CCC1,O,360.7
[O-]CC(O)CC1CCC1,O,362.8

SN1CCC(Br)CC1

ion formed,atom,deprotonation enthalpy (kcal/mol)
[S-]N1CCC(Br)CC1,S,347.2